**Boat cut from silver chloride, Ag15Cl15, calculated**

Root-mean-square spreads of the atoms along three axes (Å): as cut 4.4 × 3.0 × 1.3, relaxed 3.3 × 2.6 × 1.6

Energy released: 8.3 eV, ±2%

As cut (Å):
Cl (-5.40, 0.00, -2.69); Ag (-5.40, -0.01, 0.01); Ag (-5.38, 2.72, -2.65); Cl (-5.44, 2.71, 0.04); Ag (-2.70, 0.00, -2.72); Cl (-2.72, 0.01, -0.01); Cl (-2.72, 2.72, -2.67); Ag (-2.74, 2.70, -0.02); Cl (0.01, -0.04, -2.69); Ag (0.02, -0.02, -0.03); Cl (0.01, -0.03, 2.73); Ag (0.01, -0.00, 5.41); Cl (-0.01, -0.00, 8.07); Ag (-0.01, -0.00, 10.82); Ag (-0.01, 2.72, -2.71); Cl (-0.01, 2.70, -0.01); Ag (-0.01, 2.71, 2.72); Cl (0.02, 2.68, 5.40); Ag (-0.01, 2.68, 8.12); Cl (0.01, 2.68, 10.80); Ag (2.70, 0.02, -2.72); Cl (2.66, -0.01, 0.02); Cl (2.69, 0.01, 5.39); Ag (2.72, 0.04, 8.14); Cl (2.68, 2.72, -2.70); Ag (2.70, 2.71, -0.01); Ag (5.38, -0.01, 0.01); Cl (5.38, 0.02, 2.69); Ag (5.36, -0.01, 5.38); Cl (5.40, 2.70, 0.01)

Relaxed (Å):
Cl -5.09 0.67 -1.05
Ag -2.86 1.62 1.38
Ag -3.94 2.78 -1.39
Cl -3.79 3.81 1.19
Ag -2.81 0.14 -1.31
Cl -1.86 -0.55 1.64
Cl -2.18 4.28 -2.22
Ag -1.50 4.24 0.33
Cl -0.49 0.19 -1.81
Ag 0.50 -0.59 0.58
Cl 1.63 0.38 2.95
Ag -0.86 0.07 3.98
Cl -0.40 -2.11 5.36
Ag -1.19 -0.59 6.99
Ag -0.27 2.75 -2.25
Cl 0.79 4.70 1.08
Ag 0.96 2.59 2.28
Cl -1.35 2.63 3.87
Ag -1.63 2.11 6.13
Cl -1.94 1.22 8.30
Ag 2.66 0.66 -1.42
Cl 2.69 -1.45 -0.26
Cl 3.29 0.67 6.58
Ag 1.52 -0.66 5.72
Cl 2.19 2.76 -2.59
Ag 2.54 3.32 -0.05
Ag 4.25 -0.27 1.62
Cl 5.40 -1.76 3.17
Ag 4.41 -0.48 4.85
Cl 4.47 1.94 0.50

---

**Castle cut from copper, Cu70**

Root-mean-square spreads of the atoms along three axes (Å): as cut 4.2 × 3.9 × 2.8, relaxed 3.1 × 2.9 × 1.9

Energy released: 38.4 eV, error not measured

---

**Chain link cut from table salt, Na19Cl19**

Root-mean-square spreads of the atoms along three axes (Å): as cut 4.8 × 4.5 × 1.2, relaxed 3.8 × 2.8 × 1.5

Energy released: 24.7 eV, ±2%

---

**Cup cut from zinc sulfide, Zn21S21, heated, 1.5 ps at each temperature**

| temperature (K) | bonds left from before heating | pieces | outcome |
| --- | --- | --- | --- |
| 300 | 97% | 1 | bends but holds |
| 700 | 95% | 1 | bends but holds |
| 1100 | 97% | 1 | bends but holds |
| 1600 | 82% | 1 | rearranges |
| 2200 | 67% | 1 | loses its order |

Relaxed (Å):
Zn (-1.98, -1.81, 3.26); Zn (-4.37, 0.32, 5.96); Zn (-3.03, 1.21, 3.25); S (-3.13, -2.78, 1.61); S (-2.61, -0.35, 4.87); S (-2.51, 1.04, 1.05); S (-5.45, 1.80, 7.01); S (-3.81, 3.23, 3.94); Zn (-1.35, -3.86, 0.99); Zn (-1.75, -1.00, 0.35); Zn (-0.39, 1.85, 1.26); Zn (-3.73, 3.12, 6.39); Zn (-2.07, 4.01, 2.94); S (0.26, -1.56, 3.06); S (-0.37, 4.23, 1.66); S (-1.97, 4.08, 7.33); Zn (1.32, -0.46, 4.80); Zn (-0.61, 2.91, 6.22); S (0.59, -4.30, 0.20); S (2.38, -1.50, 6.48); S (0.72, 1.87, 4.86); Zn (1.78, -3.05, 1.86); Zn (0.27, -2.01, -0.45); Zn (3.22, -3.21, 5.23); Zn (1.53, 0.32, 1.77); Zn (4.64, 2.14, 2.44); Zn (3.11, 2.32, 4.85); Zn (1.35, 2.97, 2.63); S (3.11, -4.26, 3.21); S (2.43, -1.29, 0.30); S (5.54, -2.81, 5.37); S (3.38, 0.23, 3.47); S (3.35, 3.86, 3.11); S (4.61, 2.41, 6.54); Zn (5.10, -3.09, 3.16); Zn (4.60, -0.74, 0.59); Zn (4.42, -0.81, 5.46); S (5.66, 1.29, 0.61); S (5.91, 0.97, 5.88); Zn (6.52, -0.01, 2.39); S (6.24, -2.08, 1.52); S (6.62, 1.61, 4.00)

---

**Fish cut from silicon, H44Si33, heated, 1.5 ps at each temperature**

temperature (K)  bonds left from before heating  pieces  outcome
300              100%                            1       holds its shape
700              100%                            1       holds its shape
1100             100%                            1       holds its shape
1600             100%                            1       holds its shape
2200             100%                            1       holds its shape

---

**Letter cut from magnesium oxide, Mg19O19**

Root-mean-square spreads of the atoms along three axes (Å): as cut 3.3 × 2.8 × 1.0, relaxed 3.2 × 2.1 × 1.1

Energy released: 18.5 eV, ±2%